Calculated positions (Å), displacements from the relaxed shape (Å), forces (kcal/mol/Å, ±0.2) and work on the way back, half of force times distance (kcal/mol), distorted molecules. Atoms in the order of the SMILES, hydrogens last

## COCCNC(=O)Cc1ccc(C#N)cc1

atom,x (Å),y (Å),z (Å),dx (Å),dy (Å),dz (Å),Fx (kcal/mol/Å),Fy (kcal/mol/Å),Fz (kcal/mol/Å),work (kcal/mol)
C1,-2.367,1.143,-0.672,-0.043,0.025,-0.016,102.7,17.3,-32.8,1.7
O2,-1.791,0.194,-1.546,-0.043,0.036,-0.031,3.4,-35.5,-10.7,0.5
C3,-0.749,0.640,-2.398,-0.007,-0.076,-0.065,-39.4,144.6,88.5,8.2
C4,-0.036,-0.398,-2.960,-0.025,0.034,0.033,57.4,-74.8,-118.4,3.9
N5,0.535,-1.287,-2.013,-0.032,0.017,-0.026,89.4,29.8,23.4,1.5
C6,1.711,-0.904,-1.305,-0.024,0.049,0.081,36.7,48.6,-149.3,5.3
O7,2.536,-0.072,-1.888,0.028,0.060,-0.041,-70.0,-67.3,72.2,4.5
C8,1.959,-1.682,-0.097,-0.018,-0.064,-0.058,44.8,62.9,62.3,4.2
C9,1.210,-0.864,0.997,-0.005,-0.025,-0.007,63.5,43.4,-26.9,0.6
C10,1.606,0.502,1.266,0.040,0.014,-0.005,-82.4,-68.0,36.0,2.2
C11,0.839,1.245,2.194,0.004,0.002,0.021,19.4,-67.9,-34.2,0.4
C12,-0.222,0.698,2.868,0.045,0.022,0.048,-46.5,-72.8,-25.1,2.4
C13,-1.089,1.458,3.715,-0.051,-0.002,-0.026,81.9,-68.9,-75.7,1.0
N14,-1.643,2.111,4.428,0.026,0.016,-0.048,-72.1,74.7,82.1,2.3
C15,-0.625,-0.687,2.521,-0.001,-0.040,-0.044,-10.1,62.8,56.6,2.5
C16,0.161,-1.382,1.643,0.042,0.012,-0.017,-68.3,-60.2,23.4,2.0
H17,-1.535,1.527,-0.035,0.035,-0.014,-0.050,-16.0,4.0,-4.6,0.2
H18,-2.799,1.915,-1.244,-0.012,-0.014,-0.019,-19.1,25.8,-8.2,0.0
H19,-2.988,0.594,-0.114,0.097,-0.021,-0.046,-61.9,-35.7,48.4,3.7
H20,-1.221,1.403,-3.051,-0.040,0.020,0.034,14.3,-13.2,-9.4,0.6
H21,-0.006,1.244,-1.748,0.033,-0.053,-0.023,-21.7,-13.4,-16.3,-0.2
H22,-0.688,-0.975,-3.654,0.011,0.037,-0.050,7.5,0.1,11.7,0.2
H23,0.832,-0.042,-3.678,0.038,0.013,-0.059,-38.5,-8.7,39.0,1.9
H24,-0.027,-1.757,-1.396,0.076,0.024,0.011,-53.2,-29.3,28.2,2.2
H25,1.668,-2.691,-0.102,0.021,-0.035,-0.051,-12.1,-26.8,-5.6,-0.5
H26,3.058,-1.580,0.156,0.012,0.004,0.003,-26.9,-9.2,-10.9,0.2
H27,2.386,0.875,0.733,-0.022,-0.051,-0.020,48.6,30.6,-28.6,1.0
H28,1.151,2.180,2.372,0.045,-0.088,-0.007,18.5,78.0,17.0,3.1
H29,-1.511,-1.145,3.074,-0.036,-0.066,0.004,32.1,15.4,-23.5,1.1
H30,-0.219,-2.416,1.507,-0.059,0.005,0.044,17.9,13.8,-8.7,0.7

Sum of the work: 57.8 kcal/mol. Energy above the relaxed shape: 57.9 kcal/mol

## C[Si](C)(C)[C@@H]1CC[C@@H](N)CC1

atom,x (Å),y (Å),z (Å),dx (Å),dy (Å),dz (Å),Fx (kcal/mol/Å),Fy (kcal/mol/Å),Fz (kcal/mol/Å),work (kcal/mol)
C1,0.490,-1.415,-2.876,-0.003,-0.037,-0.008,27.5,24.8,4.7,0.5
Si2,-0.078,-1.521,-1.102,-0.006,0.021,-0.010,-7.5,-31.0,10.0,0.4
C3,1.331,-2.254,-0.044,-0.005,-0.038,0.014,-14.5,35.9,-2.5,0.7
C4,-1.544,-2.763,-1.032,-0.030,-0.031,-0.022,29.5,13.6,28.3,1.0
C5,-0.660,0.137,-0.443,-0.048,-0.004,0.007,42.7,9.8,-19.5,1.1
C6,0.436,1.254,-0.743,0.005,0.014,-0.002,1.1,-25.2,-9.5,0.2
C7,0.159,2.434,0.121,-0.028,-0.017,-0.031,53.7,4.8,48.1,1.5
C8,0.468,2.099,1.666,0.010,-0.010,0.045,-8.6,1.5,-58.7,1.4
N9,-0.448,2.910,2.424,-0.029,-0.016,-0.039,6.6,40.9,45.9,1.3
C10,0.177,0.608,1.889,-0.003,-0.020,-0.011,-14.1,21.9,19.8,0.3
C11,-0.998,0.121,1.027,-0.016,0.000,-0.027,-6.6,6.1,34.9,0.4
H12,-0.260,-0.995,-3.511,0.043,-0.015,-0.011,-16.9,6.7,-8.9,0.4
H13,0.775,-2.358,-3.325,-0.012,-0.011,-0.050,4.2,-5.8,3.0,0.1
H14,1.351,-0.694,-2.956,0.000,0.015,-0.003,-13.5,-18.3,1.6,0.1
H15,1.651,-3.180,-0.457,-0.009,0.005,-0.015,2.2,-23.4,-2.3,0.1
H16,2.193,-1.595,-0.092,-0.008,-0.045,-0.020,4.7,4.6,0.4,0.1
H17,1.046,-2.315,1.008,0.009,0.040,0.026,0.2,-7.8,-2.5,0.2
H18,-2.332,-2.362,-1.632,0.015,0.017,-0.013,-16.3,-1.3,-8.6,0.1
H19,-1.207,-3.735,-1.376,0.018,-0.018,0.004,-3.1,-2.9,-5.7,0.0
H20,-1.870,-2.887,0.022,0.006,-0.032,0.011,-0.3,2.8,-14.9,0.1
H21,-1.528,0.406,-1.006,-0.012,0.006,0.008,-16.5,5.0,-10.5,-0.1
H22,1.469,0.853,-0.563,0.021,-0.020,0.004,-17.1,7.7,-0.3,0.3
H23,0.429,1.564,-1.797,0.042,0.042,-0.004,-3.9,-7.6,2.9,0.2
H24,0.758,3.312,-0.134,-0.043,0.012,0.019,2.6,-1.7,-3.8,0.1
H25,-0.839,2.741,0.066,0.020,-0.014,0.007,-39.4,6.2,-2.9,0.4
H26,1.533,2.322,1.846,0.015,0.022,0.019,-5.3,-3.2,1.3,0.1
H27,-0.183,2.821,3.440,-0.036,-0.025,0.005,-12.5,6.0,-30.0,-0.1
H28,-0.348,3.948,2.207,-0.017,0.044,-0.008,-0.7,-43.7,5.8,1.0
H29,1.070,0.073,1.687,-0.006,0.031,0.001,18.9,-16.8,-7.7,0.3
H30,-0.010,0.485,2.973,0.023,-0.017,0.009,-3.5,-3.8,-10.2,0.1
H31,-1.284,-0.879,1.380,-0.010,0.002,0.002,-1.5,3.0,-3.4,0.0
H32,-1.850,0.791,1.264,-0.009,0.024,0.021,8.1,-8.6,-4.9,0.2

Sum of the work: 12.4 kcal/mol. Energy above the relaxed shape: 12.7 kcal/mol